Conformers, calculated (gas phase, atoms numbered as in the SMILES, hydrogens last, machine-learned potential, ±0.4 kJ/mol)

**FC(F)(F)O[C@@H]1N[C@@H]1[SiH3]**

conformer: shape | relative energy (kJ/mol)
- 1: F1-C2-O5-C6 -62°; C2-O5-C6-N7 -91° | 0.00
- 2: F1-C2-O5-C6 59°; C2-O5-C6-N7 161° | 0.61

**FC(F)(F)O[C@@H]1N[C@H]1[SiH3]**

- 1: F1-C2-O5-C6 179°; C2-O5-C6-N7 -93° | 0.00
- 2: F1-C2-O5-C6 59°; C2-O5-C6-N7 158° | 0.45

**FC(F)(F)O[C@@H]1N[C@H]1c1cccs1**

- 1: F1-C2-O5-C6 176°; C2-O5-C6-N7 157°; N7-C8-C9-C10 106° | 0.00
- 2: F1-C2-O5-C6 58°; C2-O5-C6-N7 156°; N7-C8-C9-C10 -34° | 0.73
- 3: F1-C2-O5-C6 -59°; C2-O5-C6-N7 162°; N7-C8-C9-C10 -57° | 1.46

**FC(F)(F)c1ccc([C@@H]2N[C@H]2Br)cc1**

- 1: F1-C2-C5-C6 6°; C7-C8-C9-N10 13° | 0.00
- 2: F1-C2-C5-C6 -32°; C7-C8-C9-N10 124° | 13.35

**FC(F)(F)c1ccc([C@@H]2N[C@@H]2C(F)(F)F)cc1**

- 1: F1-C2-C5-C6 138°; C7-C8-C9-N10 -14°; N10-C11-C12-F13 -154° | 0.00
- 2: F1-C2-C5-C6 -159°; C7-C8-C9-N10 148°; N10-C11-C12-F13 -152° | 6.65

**FC(F)(F)c1ccc([C@@H]2N[C@H]2C(F)(F)F)cc1**

- 1: F1-C2-C5-C6 0°; C7-C8-C9-N10 11°; N10-C11-C12-F13 38° | 0.00
- 2: F1-C2-C5-C6 157°; C7-C8-C9-N10 -59°; N10-C11-C12-F13 162° | 9.59